**Computed conformers (gas phase, atoms numbered as in the SMILES, hydrogens last, machine-learned potential, ±0.1 kcal/mol)**

O=C(O)[C@@H]1CCC(=O)[C@H](c2ccccc2)C1:

conformer: shape | energy above the lowest (kcal/mol)
- 1: O1-C2-O3-H17 1°; O1-C2-C4-C5 17°; C7-C9-C10-C11 126° | 0.00
- 2: O1-C2-O3-H17 -1°; O1-C2-C4-C5 99°; C7-C9-C10-C11 120° | 0.14
- 3: O1-C2-O3-H17 0°; O1-C2-C4-C5 -120°; C7-C9-C10-C11 120° | 0.65
- 4: O1-C2-O3-H17 0°; O1-C2-C4-C5 14°; C7-C9-C10-C11 129° | 2.93

O=C1CCC(Br)CC1:

conformer: shape; energy above the lowest (kcal/mol)
- 1: differs in other angles; 0.00
- 2: differs in other angles; 0.67
- 3: differs in other angles; 4.04

O=C1CC[C@@H](Br)C[C@@H]1CO:

conformer: shape | energy above the lowest (kcal/mol)
- 1: C7-C8-C9-O10 -62°; C8-C9-O10-H21 -69°; hydrogen bond O10-H···O1 2.16 Å | 0.00
- 2: C7-C8-C9-O10 175°; C8-C9-O10-H21 66°; hydrogen bond O10-H···O1 2.13 Å | 0.48
- 3: C7-C8-C9-O10 60°; C8-C9-O10-H21 178° | 2.73
- 4: C7-C8-C9-O10 58°; C8-C9-O10-H21 74° | 3.13
- 5: C7-C8-C9-O10 63°; C8-C9-O10-H21 -81° | 3.96

O=C1CC[C@@H](Br)C[C@H]1CO:

- 1: C7-C8-C9-O10 -174°; C8-C9-O10-H21 -67°; hydrogen bond O10-H···O1 2.14 Å | 0.00
- 2: C7-C8-C9-O10 61°; C8-C9-O10-H21 70°; hydrogen bond O10-H···O1 2.18 Å | 0.15
- 3: C7-C8-C9-O10 -61°; C8-C9-O10-H21 -180° | 2.23
- 4: C7-C8-C9-O10 -60°; C8-C9-O10-H21 -81° | 3.13

O=C1CC[C@@H](Br)C[C@@H]1Cl:

conformer: shape; energy above the lowest (kcal/mol)
- 1: differs in other angles; 0.00
- 2: differs in other angles; 4.19
- 3: differs in other angles; 5.35

O=C1CC[C@@H](Br)C[C@H]1Cl:

- 1: differs in other angles; 0.00
- 2: differs in other angles; 1.49
- 3: differs in other angles; 3.84